## Computed bond strengths of COc1cnsc1N (gas phase, 298.15 K, from a machine-learned potential, ±1.9 kJ/mol)

| bond | radicals formed | bond dissociation enthalpy (kJ/mol) |
| --- | --- | --- |
| C-O | [CH3] (methyl radical) + Nc1sncc1[O] | 217.9 |
| C-O | C[O] (methoxy radical) + Nc1[c]cns1 | 422.8 |
| C-N | COc1[c]snc1 + [NH2] (amino radical) | 437.4 |
| C-H | [CH2]Oc1cnsc1N + [H] (hydrogen atom) | 407.3 |
| C-H | COc1[c]nsc1N + [H] (hydrogen atom) | 458.1 |
| N-H | COc1cnsc1[NH] + [H] (hydrogen atom) | 347.9 |